## Enthalpies of isomers, calculated (gas phase, 298.15 K)

### C9H14O (±0.2 kcal/mol)

isomer: enthalpy above the lowest of these (kcal/mol)
C=CC/C=C/C(=O)CCC: 0.0
C=CC/C=C\C(=O)CCC: 1.5

### C7H10O (±0.4 kcal/mol)

C=CCC#CCCO: 0.0
CCC#CC[C@H]1CO1: 10.3
OC#CCC1CCC1: 13.3

### C11H11NO5 (±0.7 kcal/mol)

CC(=O)Oc1cccc(NC(=O)CC(=O)O)c1: 0.0
COc1ccc(/C=N/OC(=O)CC(=O)O)cc1: 59.0
COc1ccc(CC(=O)O/N=C/C(=O)O)cc1: 66.4
CC(=O)O/C=N\OC(=O)COc1ccccc1: 71.7
Cc1ccc(CC(=O)OC(=O)C[N+](=O)[O-])cc1: 84.6
COc1ccc(C(=O)CCC(=O)[N+](=O)[O-])cc1: 104.0

### C10H20Cl2NOP (±0.2 kcal/mol)

CO[C@H]1CC[C@H](Cl)C[C@@H](Cl)CN1P(C)C: 0.0
CO[C@H]1CC[C@@H](Cl)C[C@H](Cl)CN1P(C)C: 0.7
CO[C@H]1CC[C@@H](Cl)C[C@@H](Cl)CN1P(C)C: 0.8
CO[C@H]1CC[C@H](Cl)C[C@H](Cl)CN1P(C)C: 1.1

### C14H13N (±0.2 kcal/mol)

C=C/C=C/[C@H]1C[C@@H]1c1ccc(C#N)cc1: 0.0
C=C/C=C/[C@H]1C[C@H]1c1ccc(C#N)cc1: 1.1
C=C/C=C\[C@H]1C[C@@H]1c1ccc(C#N)cc1: 2.1
C=C/C=C\[C@H]1C[C@H]1c1ccc(C#N)cc1: 2.4

### C13H15NO3 (±0.3 kcal/mol)

Nc1ccc([C@H]2CC[C@H](CC(=O)O)C2=O)cc1: 0.0
Nc1ccc([C@H]2CC[C@@H](CC(=O)O)C2=O)cc1: 1.0